## Bond strengths, calculated (gas phase, 298.15 K, ±1.9 kJ/mol)

### CC(=O)NC1CCC1=O

| bond | radicals formed | bond dissociation enthalpy (kJ/mol) |
| --- | --- | --- |
| C-C | methyl radical, [CH3] + O=[C]NC1CCC1=O | 374.1 |
| C-N | acetyl radical, C[C]=O + [NH]C1CCC1=O | 397.3 |
| C-N | CC([NH])=O + O=C1[CH]CC1 | 375.9 |
| C-H | [CH2]C(=O)NC1CCC1=O + hydrogen atom, [H] | 412.1 |
| N-H | CC(=O)[N]C1CCC1=O + hydrogen atom, [H] | 441.0 |
| C-H | CC(=O)N[C]1CCC1=O + hydrogen atom, [H] | 343.4 |
| C-H | CC(=O)NC1[CH]CC1=O + hydrogen atom, [H] | 425.7 |
| C-H | CC(=O)NC1C[CH]C1=O + hydrogen atom, [H] | 394.6 |

### CC(C)C1CCC1=O

| bond | radicals formed | bond dissociation enthalpy (kJ/mol) |
| --- | --- | --- |
| C-C | methyl radical, [CH3] + C[CH]C1CCC1=O | 366.1 |
| C-C | isopropyl radical, C[CH]C + O=C1[CH]CC1 | 344.2 |
| C-H | [CH2]C(C)C1CCC1=O + hydrogen atom, [H] | 426.7 |
| C-H | C[C](C)C1CCC1=O + hydrogen atom, [H] | 404.8 |
| C-H | CC(C)[C]1CCC1=O + hydrogen atom, [H] | 377.8 |
| C-H | CC(C)C1[CH]CC1=O + hydrogen atom, [H] | 423.2 |
| C-H | CC(C)C1C[CH]C1=O + hydrogen atom, [H] | 391.5 |

### CC1CCC1=O

| bond | radicals formed | bond dissociation enthalpy (kJ/mol) |
| --- | --- | --- |
| C-C | methyl radical, [CH3] + O=C1[CH]CC1 | 350.2 |
| C-H | [CH2]C1CCC1=O + hydrogen atom, [H] | 421.5 |
| C-H | C[C]1CCC1=O + hydrogen atom, [H] | 371.5 |
| C-H | CC1[CH]CC1=O + hydrogen atom, [H] | 424.0 |
| C-H | CC1C[CH]C1=O + hydrogen atom, [H] | 391.9 |

### CCC1CCC1=O

| bond | radicals formed | bond dissociation enthalpy (kJ/mol) |
| --- | --- | --- |
| C-C | methyl radical, [CH3] + [CH2]C1CCC1=O | 371.6 |
| C-C | ethyl radical, [CH2]C + O=C1[CH]CC1 | 346.5 |
| C-H | [CH2]CC1CCC1=O + hydrogen atom, [H] | 424.8 |
| C-H | C[CH]C1CCC1=O + hydrogen atom, [H] | 407.8 |
| C-H | CC[C]1CCC1=O + hydrogen atom, [H] | 374.5 |
| C-H | CCC1[CH]CC1=O + hydrogen atom, [H] | 423.7 |
| C-H | CCC1C[CH]C1=O + hydrogen atom, [H] | 391.5 |

### CN(C)C1CCC1=O

| bond | radicals formed | bond dissociation enthalpy (kJ/mol) |
| --- | --- | --- |
| C-N | methyl radical, [CH3] + C[N]C1CCC1=O | 320.1 |
| C-N | C[N]C + O=C1[CH]CC1 | 307.2 |
| C-H | [CH2]N(C)C1CCC1=O + hydrogen atom, [H] | 390.5 |
| C-H | CN(C)[C]1CCC1=O + hydrogen atom, [H] | 311.8 |
| C-H | CN(C)C1[CH]CC1=O + hydrogen atom, [H] | 425.1 |
| C-H | CN(C)C1C[CH]C1=O + hydrogen atom, [H] | 391.0 |

### CP(C)C1CCC1=O

| bond | radicals formed | bond dissociation enthalpy (kJ/mol) |
| --- | --- | --- |
| C-P | methyl radical, [CH3] + C[P]C1CCC1=O | 309.4 |
| C-P | C[P]C + O=C1[CH]CC1 | 287.1 |
| C-H | [CH2]P(C)C1CCC1=O + hydrogen atom, [H] | 412.0 |
| C-H | CP(C)[C]1CCC1=O + hydrogen atom, [H] | 367.9 |
| C-H | CP(C)C1[CH]CC1=O + hydrogen atom, [H] | 419.3 |
| C-H | CP(C)C1C[CH]C1=O + hydrogen atom, [H] | 393.3 |

### C[Si](C)(C)C1CCC1=O

| bond | radicals formed | bond dissociation enthalpy (kJ/mol) |
| --- | --- | --- |
| C-Si | methyl radical, [CH3] + C[Si](C)C1CCC1=O | 386.1 |
| C-Si | C[Si](C)C + O=C1[CH]CC1 | 363.6 |
| C-H | [CH2][Si](C)(C)C1CCC1=O + hydrogen atom, [H] | 424.6 |
| C-H | C[Si](C)(C)[C]1CCC1=O + hydrogen atom, [H] | 387.7 |
| C-H | C[Si](C)(C)C1[CH]CC1=O + hydrogen atom, [H] | 417.8 |
| C-H | C[Si](C)(C)C1C[CH]C1=O + hydrogen atom, [H] | 395.6 |

### Cc1ccc(C2CCC2=O)cc1

| bond | radicals formed | bond dissociation enthalpy (kJ/mol) |
| --- | --- | --- |
| C-C | methyl radical, [CH3] + O=C1CCC1c1cc[c]cc1 | 432.3 |
| C-C | Cc1cc[c]cc1 + O=C1[CH]CC1 | 404.1 |
| C-H | [CH2]c1ccc(C2CCC2=O)cc1 + hydrogen atom, [H] | 373.8 |
| C-H | Cc1[c]cc(C2CCC2=O)cc1 + hydrogen atom, [H] | 470.0 |
| C-H | Cc1c[c]c(C2CCC2=O)cc1 + hydrogen atom, [H] | 469.5 |
| C-H | Cc1ccc([C]2CCC2=O)cc1 + hydrogen atom, [H] | 332.5 |
| C-H | Cc1ccc(C2[CH]CC2=O)cc1 + hydrogen atom, [H] | 423.1 |
| C-H | Cc1ccc(C2C[CH]C2=O)cc1 + hydrogen atom, [H] | 392.1 |